Proton affinities of COC(=O)c1cccc2cc(C=O)[nH]c12 (calculated, isolated molecules, 298.15 K, machine-learned potential, ±0.6 kcal/mol)

ion formed: atom | proton affinity (kcal/mol)
COC(=O)c1cccc2cc(C=[OH+])[nH]c12: O | 210.5
COC(=[OH+])c1cccc2cc(C=O)[nH]c12: O | 202.0
C[OH+]C(=O)c1cccc2cc(C=O)[nH]c12: O | 180.8